Relaxed molecules, computed positions (bohr). Atoms in the order of the SMILES, hydrogens last

| atom | x (bohr) | y (bohr) | z (bohr) |
| --- | --- | --- | --- |
| N1 | 1.993 | 5.010 | 4.702 |
| C2 | 3.589 | 3.355 | 3.541 |
| O3 | 5.853 | 3.354 | 3.943 |
| C4 | 2.313 | 1.559 | 1.797 |
| C5 | 3.663 | -0.153 | 0.535 |
| C6 | 2.618 | -2.063 | -1.282 |
| C7 | -0.191 | -1.910 | -1.653 |
| C8 | -1.219 | -0.284 | -3.454 |
| C9 | -3.821 | -0.073 | -3.747 |
| C10 | -5.435 | -1.490 | -2.234 |
| C11 | -4.430 | -3.116 | -0.430 |
| C12 | -1.827 | -3.321 | -0.144 |
| H13 | 0.181 | 5.155 | 4.180 |
| H14 | 2.757 | 6.378 | 5.772 |
| H15 | 0.281 | 1.677 | 1.577 |
| H16 | 5.689 | -0.168 | 0.850 |
| H17 | 3.584 | -1.825 | -3.094 |
| H18 | 3.140 | -3.947 | -0.614 |
| H19 | 0.033 | 0.822 | -4.636 |
| H20 | -4.586 | 1.191 | -5.159 |
| H21 | -7.459 | -1.336 | -2.463 |
| H22 | -5.673 | -4.229 | 0.748 |
| H23 | -1.051 | -4.585 | 1.265 |

Bonds of each atom but hydrogen, with their lengths:
N1: C2 2.576, H13 1.891, H14 1.897
C2: N1 2.576, O3 2.299, C4 2.810
O3: C2 2.299
C4: C2 2.810, C5 2.519, H15 2.047
C5: C4 2.519, C6 2.836, H16 2.050
C6: C5 2.836, C7 2.838, H17 2.067, H18 2.066
C7: C6 2.838, C8 2.635, C12 2.635
C8: C7 2.635, C9 2.627, H19 2.046
C9: C8 2.627, C10 2.627, H20 2.044
C10: C9 2.627, C11 2.628, H21 2.043
C11: C10 2.628, C12 2.627, H22 2.042
C12: C7 2.635, C11 2.627, H23 2.046

Double bonds: C2=O3, C4=C5
Aromatic bonds: C7:C8, C7:C12, C8:C9, C9:C10, C10:C11, C11:C12

SMILES: NC(=O)/C=C/Cc1ccccc1


| atom | x (bohr) | y (bohr) | z (bohr) |
| --- | --- | --- | --- |
| C1 | 4.906 | -3.979 | -1.576 |
| S2 | 2.412 | -4.196 | 0.717 |
| O3 | 3.105 | -2.513 | 2.853 |
| C4 | -0.081 | -2.582 | -1.185 |
| O5 | -0.652 | -4.124 | -3.221 |
| C6 | 0.823 | -0.007 | -2.049 |
| O7 | 1.261 | 0.273 | -4.286 |
| C8 | 1.211 | 2.039 | -0.114 |
| C9 | -1.182 | 2.606 | 1.300 |
| C10 | -3.208 | 3.971 | 0.450 |
| C11 | -5.205 | 4.100 | 2.242 |
| C12 | -4.653 | 2.818 | 4.413 |
| S13 | -1.719 | 1.459 | 4.293 |
| H14 | 4.281 | -4.857 | -3.325 |
| H15 | 6.492 | -5.021 | -0.790 |
| H16 | 5.427 | -2.011 | -1.869 |
| H17 | -1.660 | -2.428 | 0.130 |
| H18 | -0.082 | -3.195 | -4.695 |
| H19 | 1.885 | 3.711 | -1.104 |
| H20 | 2.660 | 1.374 | 1.199 |
| H21 | -3.253 | 4.856 | -1.390 |
| H22 | -6.956 | 5.096 | 1.934 |
| H23 | -5.806 | 2.610 | 6.075 |

Bonds of each atom but hydrogen, with their lengths:
C1: S2 3.395, H14 2.054, H15 2.054, H16 2.057
S2: C1 3.395, O3 2.806, C4 3.527
O3: S2 2.806
C4: S2 3.527, O5 2.617, C6 2.863, H17 2.061
O5: C4 2.617, H18 1.833
C6: C4 2.863, O7 2.297, C8 2.843
O7: C6 2.297
C8: C6 2.843, C9 2.837, H19 2.057, H20 2.065
C9: C8 2.837, C10 2.587, S13 3.250
C10: C9 2.587, C11 2.686, H21 2.042
C11: C10 2.686, C12 2.581, H22 2.038
C12: C11 2.581, S13 3.236, H23 2.033
S13: C9 3.250, C12 3.236

Double bonds: S2=O3, C6=O7
Aromatic bonds: C9:C10, C9:S13, C10:C11, C11:C12, C12:S13

SMILES: C[S@@](=O)[C@H](O)C(=O)Cc1cccs1


| atom | x (bohr) | y (bohr) | z (bohr) |
| --- | --- | --- | --- |
| O1 | -4.949 | -0.253 | 1.080 |
| N2 | -3.063 | 1.529 | 1.504 |
| C3 | -0.858 | 0.667 | 1.005 |
| C4 | -0.308 | -1.996 | 0.199 |
| C5 | -0.484 | -2.431 | -2.618 |
| F6 | 1.148 | -0.982 | -3.910 |
| F7 | 0.077 | -4.837 | -3.160 |
| F8 | -2.773 | -1.962 | -3.543 |
| C9 | 1.218 | 2.471 | 1.528 |
| C10 | 3.699 | 2.316 | 0.315 |
| O11 | 3.348 | 1.440 | 2.845 |
| H12 | -6.447 | 0.642 | 1.577 |
| H13 | -1.651 | -3.273 | 1.087 |
| H14 | 1.594 | -2.507 | 0.789 |
| H15 | 0.573 | 4.283 | 2.223 |
| H16 | 4.800 | 4.029 | 0.141 |
| H17 | 4.074 | 0.860 | -1.066 |

Bonds of each atom but hydrogen, with their lengths:
O1: N2 2.629, H12 1.814
N2: O1 2.629, C3 2.420
C3: N2 2.420, C4 2.836, C9 2.800
C4: C3 2.836, C5 2.856, H13 2.055, H14 2.056
C5: C4 2.856, F6 2.536, F7 2.529, F8 2.513
F6: C5 2.536
F7: C5 2.529
F8: C5 2.513
C9: C3 2.800, C10 2.766, O11 2.708, H15 2.045
C10: C9 2.766, O11 2.700, H16 2.044, H17 2.041
O11: C9 2.708, C10 2.700

Double bond: N2=C3

SMILES: O/N=C(\CC(F)(F)F)[C@@H]1CO1


| atom | x (bohr) | y (bohr) | z (bohr) |
| --- | --- | --- | --- |
| O1 | 0.685 | -0.232 | 4.424 |
| C2 | 0.070 | -0.217 | 2.244 |
| N3 | -1.688 | -1.547 | 0.876 |
| C4 | -0.851 | -0.618 | -1.584 |
| O5 | -2.722 | 0.468 | -3.066 |
| C6 | 1.001 | 1.150 | -0.142 |
| S7 | 4.313 | 0.675 | -0.748 |
| H8 | -2.659 | -3.116 | 1.347 |
| H9 | 0.079 | -2.028 | -2.749 |
| H10 | -3.667 | 1.626 | -2.033 |
| H11 | 0.465 | 3.131 | -0.265 |
| H12 | 4.978 | 0.715 | 1.693 |

Bonds of each atom but hydrogen, with their lengths:
O1: C2 2.265
C2: O1 2.265, N3 2.594, C6 2.903
N3: C2 2.594, C4 2.760, H8 1.904
C4: N3 2.760, O5 2.622, C6 2.939, H9 2.052
O5: C4 2.622, H10 1.817
C6: C2 2.903, C4 2.939, S7 3.400, H11 2.056
S7: C6 3.400, H12 2.530

Double bond: O1=C2

SMILES: O=C1N[C@@H](O)[C@@H]1S


| atom | x (bohr) | y (bohr) | z (bohr) |
| --- | --- | --- | --- |
| C1 | 3.565 | 1.586 | -2.242 |
| C2 | 1.973 | -0.303 | -1.357 |
| C3 | -0.305 | 0.384 | -0.237 |
| C4 | -2.065 | -1.524 | 0.813 |
| C5 | -1.183 | -3.410 | 2.697 |
| N6 | -1.638 | -4.166 | 0.074 |
| C7 | -0.865 | 2.948 | -0.083 |
| C8 | 0.857 | 4.689 | -1.029 |
| N9 | 3.052 | 4.055 | -2.098 |
| H10 | 5.345 | 1.095 | -3.121 |
| H11 | 2.465 | -2.273 | -1.558 |
| H12 | -4.005 | -0.901 | 1.004 |
| H13 | -2.498 | -4.011 | 4.139 |
| H14 | 0.786 | -3.385 | 3.237 |
| H15 | -3.318 | -5.071 | -0.068 |
| H16 | -2.614 | 3.590 | 0.762 |
| H17 | 0.452 | 6.691 | -0.929 |

Bonds of each atom but hydrogen, with their lengths:
C1: C2 2.624, N9 2.526, H10 2.045
C2: C1 2.624, C3 2.630, H11 2.040
C3: C2 2.630, C4 2.800, C7 2.629
C4: C3 2.800, C5 2.808, N6 2.776, H12 2.047
C5: C4 2.808, N6 2.767, H13 2.042, H14 2.042
N6: C4 2.776, C5 2.767, H15 1.914
C7: C3 2.629, C8 2.625, H16 2.046
C8: C7 2.625, N9 2.522, H17 2.045
N9: C1 2.526, C8 2.522

Aromatic bonds: C1:C2, C1:N9, C2:C3, C3:C7, C7:C8, C8:N9

SMILES: c1cc([C@@H]2CN2)ccn1


| atom | x (bohr) | y (bohr) | z (bohr) |
| --- | --- | --- | --- |
| C1 | 4.125 | 2.760 | 4.803 |
| O2 | 3.631 | 0.205 | 4.026 |
| C3 | 1.550 | -0.093 | 2.704 |
| O4 | 0.076 | 1.575 | 2.167 |
| C5 | 1.107 | -2.855 | 1.928 |
| O6 | 2.173 | -4.552 | 2.996 |
| C7 | -0.804 | -3.182 | -0.153 |
| C8 | -0.015 | -1.689 | -2.471 |
| O9 | 2.176 | -1.077 | -2.752 |
| C10 | -2.051 | -0.927 | -4.299 |
| C11 | -3.073 | 1.689 | -3.583 |
| O12 | -4.260 | 1.711 | -1.192 |
| H13 | 5.888 | 2.680 | 5.838 |
| H14 | 4.293 | 3.971 | 3.155 |
| H15 | 2.598 | 3.436 | 6.000 |
| H16 | -2.666 | -2.549 | 0.466 |
| H17 | -0.923 | -5.182 | -0.637 |
| H18 | -1.229 | -0.834 | -6.185 |
| H19 | -3.600 | -2.284 | -4.275 |
| H20 | -1.530 | 3.059 | -3.661 |
| H21 | -4.494 | 2.242 | -4.962 |
| H22 | -2.967 | 1.887 | 0.081 |

Bonds of each atom but hydrogen, with their lengths:
C1: O2 2.716, H13 2.046, H14 2.052, H15 2.055
O2: C1 2.716, C3 2.483
C3: O2 2.483, O4 2.290, C5 2.903
O4: C3 2.290
C5: C3 2.903, O6 2.271, C7 2.844
O6: C5 2.271
C7: C5 2.844, C8 2.868, H16 2.062, H17 2.061
C8: C7 2.868, O9 2.292, C10 2.840
O9: C8 2.292
C10: C8 2.840, C11 2.898, H18 2.059, H19 2.059
C11: C10 2.898, O12 2.670, H20 2.065, H21 2.056
O12: C11 2.670, H22 1.823

Double bonds: C3=O4, C5=O6, C8=O9

SMILES: COC(=O)C(=O)CC(=O)CCO


| atom | x (bohr) | y (bohr) | z (bohr) |
| --- | --- | --- | --- |
| C1 | -4.998 | 0.353 | -0.976 |
| C2 | -3.505 | -1.154 | 0.377 |
| C3 | -0.788 | -1.614 | -0.251 |
| S4 | 1.273 | -0.097 | 2.118 |
| C5 | 0.344 | 3.051 | 1.732 |
| C6 | 2.063 | 4.798 | 1.183 |
| O7 | 1.373 | 7.326 | 1.237 |
| C8 | 2.881 | 8.901 | -0.078 |
| F9 | 2.933 | 8.333 | -2.533 |
| F10 | 5.264 | 8.847 | 0.739 |
| F11 | 1.998 | 11.212 | 0.191 |
| C12 | -0.129 | -4.338 | -0.321 |
| C13 | 1.122 | -5.785 | -2.031 |
| C14 | 1.146 | -8.297 | -1.025 |
| C15 | -0.084 | -8.172 | 1.215 |
| O16 | -0.876 | -5.771 | 1.682 |
| H17 | -6.949 | 0.654 | -0.455 |
| H18 | -4.310 | 1.312 | -2.646 |
| H19 | -4.204 | -2.099 | 2.053 |
| H20 | -0.321 | -0.793 | -2.081 |
| H21 | -1.600 | 3.573 | 2.084 |
| H22 | 4.027 | 4.405 | 0.791 |
| H23 | 1.920 | -5.139 | -3.784 |
| H24 | 1.962 | -9.959 | -1.861 |
| H25 | -0.540 | -9.545 | 2.637 |

Bonds of each atom but hydrogen, with their lengths:
C1: C2 2.516, H17 2.042, H18 2.045
C2: C1 2.516, C3 2.826, H19 2.047
C3: C2 2.826, S4 3.487, C12 2.803, H20 2.059
S4: C3 3.487, C5 3.305
C5: S4 3.305, C6 2.512, H21 2.043
C6: C5 2.512, O7 2.621, H22 2.041
O7: C6 2.621, C8 2.546
C8: O7 2.546, F9 2.520, F10 2.520, F11 2.489
F9: C8 2.520
F10: C8 2.520
F11: C8 2.489
C12: C3 2.803, C13 2.566, O16 2.574
C13: C12 2.566, C14 2.706, H23 2.032
C14: C13 2.706, C15 2.559, H24 2.032
C15: C14 2.559, O16 2.571, H25 2.029
O16: C12 2.574, C15 2.571

Double bonds: C1=C2, C5=C6
Aromatic bonds: C12:C13, C12:O16, C13:C14, C14:C15, C15:O16

SMILES: C=C[C@@H](S/C=C/OC(F)(F)F)c1ccco1


| atom | x (bohr) | y (bohr) | z (bohr) |
| --- | --- | --- | --- |
| C1 | -7.370 | -2.606 | 2.957 |
| C2 | -5.561 | -1.258 | 2.653 |
| C3 | -3.416 | 0.434 | 2.313 |
| O4 | -1.358 | -1.012 | 1.315 |
| C5 | 0.762 | 0.333 | 0.888 |
| N6 | 0.867 | 2.687 | 1.288 |
| C7 | 2.814 | -1.420 | -0.051 |
| S8 | 5.473 | 0.146 | -1.452 |
| C9 | 4.024 | 1.143 | -4.367 |
| H10 | -8.957 | -3.803 | 3.223 |
| H11 | -3.876 | 1.963 | 1.015 |
| H12 | -2.855 | 1.285 | 4.100 |
| H13 | 2.631 | 3.314 | 0.850 |
| H14 | 1.991 | -2.764 | -1.377 |
| H15 | 3.530 | -2.507 | 1.546 |
| H16 | 5.463 | 2.141 | -5.441 |
| H17 | 2.447 | 2.411 | -4.009 |
| H18 | 3.390 | -0.488 | -5.445 |

Bonds of each atom but hydrogen, with their lengths:
C1: C2 2.276, H10 2.006
C2: C1 2.276, C3 2.753
C3: C2 2.753, O4 2.706, H11 2.058, H12 2.057
O4: C3 2.706, C5 2.547
C5: O4 2.547, N6 2.390, C7 2.858
N6: C5 2.390, H13 1.923
C7: C5 2.858, S8 3.389, H14 2.060, H15 2.060
S8: C7 3.389, C9 3.405
C9: S8 3.405, H16 2.054, H17 2.055, H18 2.055

Double bond: C5=N6
Triple bond: C1#C2

SMILES: C#CCOC(=N)CSC